Bond lengths and angles (computed, gas phase, atoms numbered as in the SMILES, hydrogens last)

**CC(C)(C)[C@]1(NN)CCCS[C@@H](NC=O)[C@H]1C(F)F**

bond	length (Å)
C1-C2	1.537
C2-C3	1.532
C2-C4	1.536
C2-C5	1.588
C5-N6	1.476
N6-N7	1.428
C5-C8	1.536
C8-C9	1.532
C9-C10	1.520
C10-S11	1.802
S11-C12	1.832
C12-N13	1.442
N13-C14	1.358
C14=O15	1.213
C12-C16	1.542
C16-C17	1.522
C17-F18	1.372
C17-F19	1.368
C16-C5	1.576
C1-H20	1.089
C1-H21	1.091
C1-H22	1.086
C3-H23	1.091
C3-H24	1.090
C3-H25	1.092
C4-H26	1.089
C4-H27	1.090
C4-H28	1.091
N6-H29	1.010
N7-H30	1.014
N7-H31	1.010
C8-H32	1.091
C8-H33	1.085
C9-H34	1.091
C9-H35	1.092
C10-H36	1.091
C10-H37	1.090
C12-H38	1.085
N13-H39	1.005
C14-H40	1.098
C16-H41	1.090
C17-H42	1.083

angle	value (degrees)
C1-C2-C3	107.6
C1-C2-C4	105.7
C1-C2-C5	112.9
C3-C2-C4	108.3
C3-C2-C5	109.9
C4-C2-C5	112.1
C2-C5-N6	113.9
C2-C5-C8	109.1
C2-C5-C16	107.6
N6-C5-C8	106.5
N6-C5-C16	105.3
C8-C5-C16	114.5
C5-N6-N7	115.2
C5-C8-C9	117.8

**CC(C)(C)[C@]1(NN)CCCS[C@@H](NC=O)[C@@H]1C(F)F**

bond	length (Å)
C1-C2	1.536
C2-C3	1.530
C2-C4	1.539
C2-C5	1.582
C5-N6	1.479
N6-N7	1.419
C5-C8	1.553
C8-C9	1.543
C9-C10	1.525
C10-S11	1.805
S11-C12	1.825
C12-N13	1.444
N13-C14	1.365
C14=O15	1.211
C12-C16	1.559
C16-C17	1.515
C17-F18	1.374
C17-F19	1.359
C16-C5	1.569
C1-H20	1.088
C1-H21	1.088
C1-H22	1.091
C3-H23	1.089
C3-H24	1.091
C3-H25	1.090
C4-H26	1.090
C4-H27	1.089
C4-H28	1.087
N6-H29	1.006
N7-H30	1.015
N7-H31	1.009
C8-H32	1.092
C8-H33	1.089
C9-H34	1.093
C9-H35	1.088
C10-H36	1.090
C10-H37	1.092
C12-H38	1.084
N13-H39	1.006
C14-H40	1.098
C16-H41	1.092
C17-H42	1.086

angle	value (degrees)
C1-C2-C3	107.6
C1-C2-C4	105.5
C1-C2-C5	110.2
C3-C2-C4	107.3
C3-C2-C5	113.0
C4-C2-C5	112.8
C2-C5-N6	104.5
C2-C5-C8	108.9
C2-C5-C16	115.8
N6-C5-C8	107.0
N6-C5-C16	111.9
C8-C5-C16	108.4
C5-N6-N7	119.2
C5-C8-C9	121.4

**C=C(C)C=C=COC**

bond	length (Å)
C1=C2	1.340
C2-C3	1.497
C2-C4	1.467
C4=C5	1.317
C5=C6	1.312
C6-O7	1.362
O7-C8	1.417
C1-H9	1.081
C1-H10	1.081
C3-H11	1.087
C3-H12	1.091
C3-H13	1.090
C4-H14	1.086
C6-H15	1.080
C8-H16	1.085
C8-H17	1.091
C8-H18	1.092

angle	value (degrees)
C1-C2-C3	122.6
C1-C2-C4	119.5
C3-C2-C4	117.9
C2-C4-C5	124.3
C4-C5-C6	178.0
C5-C6-O7	126.4
C6-O7-C8	114.2

**C[C@H](CC(N)=O)Cc1ccccc1**

bond	length (Å)
C1-C2	1.522
C2-C3	1.523
C3-C4	1.516
C4-N5	1.361
C4=O6	1.216
C2-C7	1.534
C7-C8	1.503
C8:C9	1.393
C9:C10	1.392
C10:C11	1.389
C11:C12	1.392
C12:C13	1.389
C13:C8	1.397
C1-H14	1.090
C1-H15	1.093
C1-H16	1.089
C2-H17	1.092
C3-H18	1.094
C3-H19	1.094
N5-H20	1.001
N5-H21	1.004
C7-H22	1.094
C7-H23	1.092
C9-H24	1.083
C10-H25	1.081
C11-H26	1.081
C12-H27	1.081
C13-H28	1.083

angle	value (degrees)
C1-C2-C3	110.6
C1-C2-C7	111.3
C3-C2-C7	110.4
C2-C3-C4	112.3
C3-C4-N5	115.3
C3-C4-O6	122.8
N5-C4-O6	121.9
C2-C7-C8	112.6
C7-C8-C9	121.8
C7-C8-C13	119.6
C9-C8-C13	118.6
C8-C9-C10	120.8
C9-C10-C11	120.1
C10-C11-C12	119.6